Proton affinities, calculated (isolated molecules, 298.15 K, ±2 kJ/mol)

NN1CCC(CO)CC1

| ion formed | atom | proton affinity (kJ/mol) |
| --- | --- | --- |
| N[NH+]1CCC(CO)CC1 | N | 964.5 |

c1csc(N2CC2)c1

| ion formed | atom | proton affinity (kJ/mol) |
| --- | --- | --- |
| c1csc([NH+]2CC2)c1 | N | 918.6 |

CCCC(=O)OC(C)C

| ion formed | atom | proton affinity (kJ/mol) |
| --- | --- | --- |
| CCCC(=[OH+])OC(C)C | O | 855.2 |
| CCCC(=O)[OH+]C(C)C | O | 779.2 |

CCCOCC=O

| ion formed | atom | proton affinity (kJ/mol) |
| --- | --- | --- |
| CCC[OH+]CC=O | O | 826.6 |
| CCCOCC=[OH+] | O | 815.3 |